## Conformers, computed (gas phase, atoms numbered as in the SMILES, hydrogens last, ±0.4 kJ/mol)

### C[C@H]1CC[C@H]2CN[C@@H]([C@H](O)C3(Br)CCCCCC3)[C@@H]2[C@H]1N(C)C

| conformer | shape | relative energy (kJ/mol) |
| --- | --- | --- |
| 1 | N7-C8-C9-O10 37°; C8-C9-O10-H38 -31°; C8-C9-C11-Br12 -68°; C19-C20-N21-C22 -159°; C1 on C2 axial; C6 on C5 equatorial; C8 on C19 equatorial; N21 on C20 equatorial; hydrogen bond O10-H···N7 1.94 Å | 0.00 |
| 2 | N7-C8-C9-O10 68°; C8-C9-O10-H38 -84°; C8-C9-C11-Br12 82°; C19-C20-N21-C22 63°; C1 on C2 axial; C6 on C5 equatorial; C8 on C19 equatorial; N21 on C20 equatorial | 7.95 |
| 3 | N7-C8-C9-O10 53°; C8-C9-O10-H38 179°; C8-C9-C11-Br12 -175°; C19-C20-N21-C22 -167°; C1 on C2 axial; C6 on C5 equatorial; C8 on C19 equatorial; N21 on C20 equatorial; hydrogen bond N7-H···O10 2.27 Å | 14.73 |
| 4 | N7-C8-C9-O10 31°; C8-C9-O10-H38 -30°; C8-C9-C11-Br12 46°; C19-C20-N21-C22 -155°; hydrogen bond O10-H···N7 1.91 Å | 18.09 |
| 5 | N7-C8-C9-O10 68°; C8-C9-O10-H38 -82°; C8-C9-C11-Br12 81°; C19-C20-N21-C22 -166°; C1 on C2 axial; C6 on C5 equatorial; C8 on C19 equatorial; N21 on C20 equatorial | 20.33 |

### C[C@H]1CC[C@H]2CN[C@@H]([C@@H](O)C3(Br)CCCCCC3)[C@@H]2[C@H]1N(C)C

| conformer | shape | relative energy (kJ/mol) |
| --- | --- | --- |
| 1 | N7-C8-C9-O10 140°; C8-C9-O10-H38 35°; C8-C9-C11-Br12 -68°; C19-C20-N21-C22 74°; hydrogen bond O10-H···N21 1.82 Å | 0.00 |
| 2 | N7-C8-C9-O10 146°; C8-C9-O10-H38 39°; C8-C9-C11-Br12 -67°; C19-C20-N21-C22 -139°; C1 on C2 axial; C6 on C5 equatorial; C8 on C19 equatorial; N21 on C20 equatorial; hydrogen bond O10-H···N21 1.77 Å | 4.89 |
| 3 | N7-C8-C9-O10 153°; C8-C9-O10-H38 26°; C8-C9-C11-Br12 -66°; C19-C20-N21-C22 -98°; C1 on C2 axial; C6 on C5 equatorial; C8 on C19 equatorial; N21 on C20 equatorial; hydrogen bond O10-H···N21 1.82 Å | 8.61 |
| 4 | N7-C8-C9-O10 152°; C8-C9-O10-H38 19°; C8-C9-C11-Br12 171°; C19-C20-N21-C22 -93°; C1 on C2 axial; C6 on C5 equatorial; C8 on C19 equatorial; N21 on C20 equatorial; hydrogen bond O10-H···N21 1.82 Å | 14.75 |
| 5 | N7-C8-C9-O10 -173°; C8-C9-O10-H38 -47°; C8-C9-C11-Br12 83°; C19-C20-N21-C22 73°; hydrogen bond O10-H···N21 1.75 Å | 18.60 |

### C[C@H]1CC[C@H]2CNC[C@@H]2N(CC(F)F)[C@H]1C

| conformer | shape | relative energy (kJ/mol) |
| --- | --- | --- |
| 1 | C9-N10-C11-C12 135°; N10-C11-C12-F13 66° | 0.00 |
| 2 | C9-N10-C11-C12 138°; N10-C11-C12-F13 170° | 2.20 |
| 3 | C9-N10-C11-C12 -118°; N10-C11-C12-F13 -67° | 7.58 |
| 4 | C9-N10-C11-C12 -129°; N10-C11-C12-F13 -170° | 10.26 |
| 5 | C9-N10-C11-C12 -164°; N10-C11-C12-F13 156° | 10.57 |